**Heats of reaction (calculated, gas phase, 298.15 K, ±4 kJ/mol)**

| reaction | type | ΔH (kJ/mol) | ΔG (kJ/mol) |
| --- | --- | --- | --- |
| CCC(Cl)NC(=O)c1cccc(-c2ccccc2)c1 + Cl -> CCCNC(=O)c1cccc(-c2ccccc2)c1 + ClCl | reverse of the chlorination of a saturated carbon | 134 | 129 |
| CCCNC(=O)c1cccc(-c2cccc(Cl)c2)c1 + Cl -> CCCNC(=O)c1cccc(-c2ccccc2)c1 + ClCl | reverse of the chlorination of the aromatic ring | 122 | 119 |
| CCCNC(=O)c1cccc(-c2cccc([N+](=O)[O-])c2)c1 + O -> CCCNC(=O)c1cccc(-c2ccccc2)c1 + O[N+](=O)[O-] | reverse of the nitration of the aromatic ring with nitric acid | 128 | 121 |
| CCCNC(=O)c1cccc(-c2ccccc2[N+](=O)[O-])c1 + O -> CCCNC(=O)c1cccc(-c2ccccc2)c1 + O[N+](=O)[O-] | reverse of the nitration of the aromatic ring with nitric acid | 112 | 104 |
| O=C(NCCCCl)c1cccc(-c2ccccc2)c1 + Cl -> CCCNC(=O)c1cccc(-c2ccccc2)c1 + ClCl | reverse of the chlorination of a saturated carbon | 121 | 117 |
| CCCN + O=C(O)c1cccc(-c2ccccc2)c1 -> CCCNC(=O)c1cccc(-c2ccccc2)c1 + O | reverse of the hydrolysis of the C(=O)-N bond | -25 | -19 |
| CCCNC(=O)c1cccc(-c2ccccc2Cl)c1 + Cl -> CCCNC(=O)c1cccc(-c2ccccc2)c1 + ClCl | reverse of the chlorination of the aromatic ring | 118 | 114 |
| CCC + CNC(=O)c1cccc(-c2ccccc2)c1 -> CCCNC(=O)c1cccc(-c2ccccc2)c1 + C | reverse of the exchange of groups with methane | -20 | -11 |
| ClC1COCCN1c1ccccc1 + Cl -> c1ccc(N2CCOCC2)cc1 + ClCl | reverse of the chlorination of a saturated carbon | 140 | 138 |
| O=[N+]([O-])c1ccccc1N1CCOCC1 + O -> c1ccc(N2CCOCC2)cc1 + O[N+](=O)[O-] | reverse of the nitration of the aromatic ring with nitric acid | 107 | 101 |
| ClC1CN(c2ccccc2)CCO1 + Cl -> c1ccc(N2CCOCC2)cc1 + ClCl | reverse of the chlorination of a saturated carbon | 137 | 134 |
| Clc1ccc(N2CCOCC2)cc1 + Cl -> c1ccc(N2CCOCC2)cc1 + ClCl | reverse of the chlorination of the aromatic ring | 123 | 121 |
| Clc1cccc(N2CCOCC2)c1 + Cl -> c1ccc(N2CCOCC2)cc1 + ClCl | reverse of the chlorination of the aromatic ring | 125 | 122 |
| O=[N+]([O-])c1cccc(N2CCOCC2)c1 + O -> c1ccc(N2CCOCC2)cc1 + O[N+](=O)[O-] | reverse of the nitration of the aromatic ring with nitric acid | 110 | 108 |